## Conformers of CC(C)(C[Si](C)(C)C)[C@H]1CC[C@@H](Br)[C@H](Cl)[C@@H]1Cl, computed (gas phase, atoms numbered as in the SMILES, hydrogens last, ±0.1 kcal/mol)

| conformer | shape | ΔE (kcal/mol) |
| --- | --- | --- |
| 1 | C1-C2-C4-Si5 68°; C2-C4-Si5-C6 -167°; C1-C2-C9-C10 38°; C2 on C9 equatorial; Br13 on C12 axial; Cl15 on C14 axial; Cl17 on C16 equatorial | 0.00 |
| 2 | C1-C2-C4-Si5 46°; C2-C4-Si5-C6 51°; C1-C2-C9-C10 41°; C2 on C9 equatorial; Br13 on C12 axial; Cl15 on C14 axial; Cl17 on C16 equatorial | 0.27 |
| 3 | C1-C2-C4-Si5 71°; C2-C4-Si5-C6 -46°; C1-C2-C9-C10 -83°; C2 on C9 equatorial; Br13 on C12 axial; Cl15 on C14 axial; Cl17 on C16 equatorial | 1.36 |
| 4 | C1-C2-C4-Si5 -74°; C2-C4-Si5-C6 -77°; C1-C2-C9-C10 -82°; C2 on C9 equatorial; Br13 on C12 axial; Cl15 on C14 axial; Cl17 on C16 equatorial | 1.45 |
| 5 | C1-C2-C4-Si5 48°; C2-C4-Si5-C6 -76°; C1-C2-C9-C10 48° | 1.92 |